# Conformers (computed, isolated molecules, atoms numbered as in the SMILES, hydrogens last, from a machine-learned potential, ±0.4 kJ/mol)

## O=C(c1nnno1)N1CCCS[C@H]2[C@H](CC[C@@H]3CCCC[C@H]32)C1

conformer,shape,ΔE (kJ/mol)
1,O1-C2-C3-N4 117°; O1-C2-N8-C9 165°,0.0
2,O1-C2-C3-N4 -120°; O1-C2-N8-C9 171°,4.8
3,O1-C2-C3-N4 -64°; O1-C2-N8-C9 -5°,5.7
4,O1-C2-C3-N4 122°; O1-C2-N8-C9 178°,14.4

## O=C(c1nnno1)c1nnc(C(F)(F)F)nc1C(F)(F)F

conformer,shape,ΔE (kJ/mol)
1,O1-C2-C3-N4 -161°; O1-C2-C8-N9 -122°; N10-C11-C12-F13 3°; N16-C17-C18-F19 -144°,0.0
2,O1-C2-C3-N4 -30°; O1-C2-C8-N9 138°; N10-C11-C12-F13 -125°; N16-C17-C18-F19 141°,6.0

## O=C(c1nnoc1F)N1CCCC[C@H]2C[C@H]3CCCCC[C@H]3C[C@H]21

conformer,shape,ΔE (kJ/mol)
1,O1-C2-C3-N4 -156°; O1-C2-N9-C10 -168°,0.0
2,O1-C2-C3-N4 139°; O1-C2-N9-C10 -8°,1.3
3,O1-C2-C3-N4 150°; O1-C2-N9-C10 154°; C13 on C14 axial; C17 on C16 axial; C21 on C22 equatorial; N9 on C24 equatorial,4.9

## O=C(c1nnoc1F)N1CCCC[C@H]2C[C@H]3CCCCC[C@@H]3C[C@@H]21

conformer,shape,ΔE (kJ/mol)
1,O1-C2-C3-N4 153°; O1-C2-N9-C10 -1°; C13 on C14 equatorial; C17 on C16 equatorial; C21 on C22 equatorial; N9 on C24 equatorial,0.0
2,O1-C2-C3-N4 155°; O1-C2-N9-C10 174°; C13 on C14 equatorial; C17 on C16 equatorial; C21 on C22 equatorial; N9 on C24 equatorial,1.4
3,O1-C2-C3-N4 155°; O1-C2-N9-C10 -1°; C13 on C14 equatorial; C17 on C16 equatorial; C21 on C22 equatorial; N9 on C24 equatorial,2.9
4,O1-C2-C3-N4 156°; O1-C2-N9-C10 174°; C13 on C14 equatorial; C17 on C16 equatorial; C21 on C22 equatorial; N9 on C24 equatorial,4.2